**Geometry, calculated (isolated molecules, Å, at the energy minimum)**

**O=C(O[C@@H]1CC[C@@H]2OCC[C@@H]2CN1)N1CC[C@H](O)C1, C13H22N2O4**

Rotational constants (GHz): 0.745, 0.176, 0.166

41
C13H22N2O4
O 0.94 1.00 -2.65
C 1.06 1.15 -1.45
O 0.04 1.21 -0.57
C -1.29 1.04 -1.17
C -2.25 1.45 -0.07
C -2.22 0.57 1.17
C -3.04 -0.70 1.05
O -2.97 -1.38 2.30
C -3.24 -2.74 2.04
C -2.46 -3.03 0.77
C -2.60 -1.73 -0.03
C -1.34 -1.39 -0.79
N -1.51 -0.26 -1.70
N 2.25 1.29 -0.82
C 2.40 1.40 0.63
C 3.91 1.59 0.78
C 4.48 0.82 -0.40
O 5.78 1.20 -0.79
C 3.51 1.14 -1.52
H -1.35 1.74 -2.00
H -3.26 1.46 -0.50
H -2.01 2.47 0.20
H -2.62 1.13 2.02
H -1.19 0.31 1.43
H -4.09 -0.42 0.86
H -4.32 -2.89 1.87
H -2.94 -3.32 2.90
H -1.41 -3.19 1.03
H -2.81 -3.90 0.23
H -3.41 -1.83 -0.76
H -0.51 -1.24 -0.09
H -1.07 -2.26 -1.40
H -0.91 -0.37 -2.51
H 2.06 0.49 1.13
H 1.82 2.23 1.03
H 4.17 2.64 0.65
H 4.28 1.26 1.75
H 4.45 -0.26 -0.19
H 6.40 0.90 -0.13
H 3.81 2.06 -2.01
H 3.43 0.36 -2.28

**O=C(O[C@@H]1CC[C@@H]2OCC[C@H]2CN1)N1CC[C@@H](O)C1, C13H22N2O4**

Rotational constants (GHz): 0.606, 0.233, 0.204

41
C13H22N2O4
O -2.17 1.03 -1.74
C -1.85 0.45 -0.72
O -1.01 -0.62 -0.68
C -0.46 -1.00 -1.97
C 0.12 -2.40 -1.79
C 1.22 -2.58 -0.76
C 2.37 -1.61 -0.93
O 3.45 -1.99 -0.07
C 3.88 -0.88 0.71
C 3.32 0.35 0.00
C 2.00 -0.19 -0.53
C 1.39 0.66 -1.63
N 0.46 -0.05 -2.52
N -2.28 0.78 0.51
C -1.86 0.14 1.76
C -2.78 0.81 2.78
C -2.98 2.20 2.21
O -1.80 2.93 2.52
C -3.11 1.95 0.72
H -1.29 -1.06 -2.67
H 0.48 -2.69 -2.78
H -0.71 -3.07 -1.54
H 1.61 -3.60 -0.85
H 0.83 -2.47 0.25
H 2.73 -1.62 -1.97
H 3.47 -0.96 1.72
H 4.96 -0.89 0.76
H 3.97 0.63 -0.83
H 3.21 1.21 0.66
H 1.29 -0.26 0.31
H 0.90 1.53 -1.16
H 2.19 1.05 -2.26
H -0.08 0.64 -3.02
H -0.81 0.36 1.97
H -1.98 -0.93 1.70
H -3.74 0.29 2.81
H -2.36 0.83 3.78
H -3.86 2.70 2.62
H -1.84 3.78 2.08
H -2.76 2.79 0.12
H -4.15 1.76 0.44

**O=C(O[C@@H]1CCC[C@@H](C(=O)C2CCCC2)CC1)c1ncncn1, C17H23N3O3**

Rotational constants (GHz): 0.652, 0.098, 0.091

46
C17H23N3O3
O -0.17 -4.98 -0.59
C 0.71 -4.16 -0.59
O 0.62 -2.90 -0.18
C -0.69 -2.47 0.28
C -1.56 -2.14 -0.92
C -1.17 -0.89 -1.70
C -1.47 0.41 -0.93
C -0.32 0.90 -0.04
C -0.90 1.93 0.91
O -1.17 1.66 2.06
C -1.10 3.33 0.36
C -2.16 4.15 1.12
C -1.43 5.38 1.67
C 0.00 4.90 1.84
C 0.24 4.10 0.56
C 0.43 -0.20 0.71
C -0.43 -1.34 1.27
C 2.11 -4.47 -1.08
N 2.80 -3.48 -1.65
C 4.01 -3.85 -2.08
N 4.55 -5.06 -1.97
C 3.76 -5.95 -1.37
N 2.53 -5.72 -0.92
H -1.14 -3.32 0.81
H -1.56 -3.01 -1.58
H -2.59 -2.03 -0.55
H -1.75 -0.89 -2.62
H -0.12 -0.93 -1.99
H -1.72 1.20 -1.64
H -2.36 0.25 -0.32
H 0.40 1.42 -0.68
H -1.32 3.25 -0.71
H -3.00 4.41 0.48
H -2.54 3.54 1.94
H -1.46 6.19 0.94
H -1.88 5.75 2.59
H 0.72 5.70 1.97
H 0.07 4.24 2.71
H 1.10 3.44 0.61
H 0.39 4.78 -0.28
H 1.19 -0.63 0.06
H 0.96 0.26 1.54
H 0.08 -1.78 2.13
H -1.39 -0.97 1.63
H 4.60 -3.09 -2.57
H 4.15 -6.95 -1.25

**O=C(O[C@@H]1CCC[C@H](C(=O)NC2CCC2)N1)c1nn[nH]n1, C12H18N6O3**

Rotational constants (GHz): 0.414, 0.155, 0.125

39
C12H18N6O3
O -3.00 0.09 -1.57
C -2.40 -0.84 -2.06
O -1.12 -0.84 -2.41
C -0.42 0.41 -2.21
C 0.90 0.27 -2.93
C 1.76 1.50 -2.67
C 1.95 1.68 -1.17
C 0.60 1.78 -0.47
C 0.84 1.90 1.02
O 1.20 2.97 1.50
N 0.67 0.76 1.73
C 0.96 0.65 3.13
C 0.03 -0.21 4.00
C 1.28 -0.61 4.82
C 2.14 -0.22 3.60
N -0.23 0.61 -0.78
C -3.03 -2.15 -2.35
N -2.39 -3.24 -2.84
N -3.29 -4.17 -2.95
N -4.42 -3.62 -2.54
N -4.32 -2.37 -2.15
H -1.04 1.19 -2.65
H 1.39 -0.62 -2.57
H 0.69 0.14 -4.00
H 2.72 1.39 -3.17
H 1.28 2.39 -3.09
H 2.49 0.81 -0.77
H 2.52 2.57 -0.94
H 0.12 2.71 -0.78
H 0.43 -0.06 1.19
H 1.05 1.67 3.52
H -0.35 -1.06 3.43
H -0.79 0.29 4.51
H 1.45 0.07 5.65
H 1.34 -1.63 5.18
H 2.27 -1.07 2.93
H 3.10 0.26 3.76
H -1.15 0.75 -0.38
H -5.29 -4.13 -2.52